Calculated isomers (isolated molecules, 298.15 K):

C11H14O2 (±0.2 kcal/mol)

isomer: ΔH relative to the lowest isomer listed (kcal/mol)
- COc1ccc([C@@H]2CC[C@@H]2O)cc1: 0.6
- COc1ccc([C@@H]2CC[C@H]2O)cc1: 0.0

C5H7NO3S (±0.5 kcal/mol)

- C[S@@](=O)CC=C=C[N+](=O)[O-]: 114.3
- CS(=O)(=O)/C=C(\O)CC#N: 14.0
- NC(=O)C(=O)/C=C/[C@@H](O)S: 0.0

C9H14F2O (±0.2 kcal/mol)

- CC(=O)[C@H]1CC[C@@H](C(F)F)CC1: 0.0
- CC(=O)[C@H]1CC[C@H](C(F)F)CC1: 0.0